Geometry, computed (gas phase, Å, at the energy minimum)

21
C9H9NOS
C -1.454 0.386 1.616
C 0.713 -0.738 -2.227
C -1.548 -1.733 0.423
C -0.560 0.915 0.690
C -0.185 0.096 -0.372
H 2.246 1.510 1.092
H 2.165 3.149 1.769
H -1.772 1.002 2.445
H 1.423 -1.460 -3.819
H -0.198 -2.720 -2.165
H -2.629 -1.304 2.218
S 0.082 2.556 0.815
C -0.660 -1.225 -0.529
H -1.932 -2.740 0.336
H 1.070 1.260 -1.624
N 0.668 0.363 -1.417
C -0.066 -1.744 -1.732
H 1.442 1.790 2.655
O 1.491 -0.641 -3.324
C 1.639 2.202 1.670
C -1.937 -0.922 1.480

Structure: CSc1cccc2cc(O)[nH]c12